# Conformers (computed, isolated molecules, atoms numbered as in the SMILES, hydrogens last, ±0.4 kJ/mol)

## C#CCCc1cccc(CF)c1

conformer: shape | energy above the lowest (kJ/mol)
1: C2-C3-C4-C5 -179°; C3-C4-C5-C6 90°; C8-C9-C10-F11 -176° | 0.00
2: C2-C3-C4-C5 179°; C3-C4-C5-C6 88°; C8-C9-C10-F11 -2° | 0.37
3: C2-C3-C4-C5 66°; C3-C4-C5-C6 85°; C8-C9-C10-F11 5° | 0.41
4: C2-C3-C4-C5 64°; C3-C4-C5-C6 -100°; C8-C9-C10-F11 -171° | 0.60
5: C2-C3-C4-C5 65°; C3-C4-C5-C6 -94°; C8-C9-C10-F11 -4° | 1.56

## NC(=O)c1ccc(/C=C/[C@@H]2SCC[C@@H]3c4cn[nH]c4CC[C@@H]23)nc1

1: H25-N1-C2-O3 161°; N1-C2-C4-C5 164°; C6-C7-C8-C9 -178°; C8-C9-C10-S11 -108°; C9 on C10 equatorial; C15 on C14 equatorial; C21 on C22 equatorial | 0.00
2: H25-N1-C2-O3 -159°; N1-C2-C4-C5 21°; C6-C7-C8-C9 178°; C8-C9-C10-S11 -112°; C9 on C10 equatorial; C15 on C14 equatorial; C21 on C22 equatorial | 3.35
3: H25-N1-C2-O3 159°; N1-C2-C4-C5 -21°; C6-C7-C8-C9 -21°; C8-C9-C10-S11 -115°; C9 on C10 equatorial; C15 on C14 equatorial; C21 on C22 equatorial | 6.68
4: H25-N1-C2-O3 9°; N1-C2-C4-C5 165°; C6-C7-C8-C9 13°; C8-C9-C10-S11 96°; C9 on C10 equatorial; C15 on C14 equatorial; C21 on C22 equatorial | 9.26
5: H25-N1-C2-O3 -10°; N1-C2-C4-C5 20°; C6-C7-C8-C9 17°; C8-C9-C10-S11 99°; C9 on C10 equatorial; C15 on C14 equatorial; C21 on C22 equatorial | 12.33